Torsional profiles of CSc1ccc(-c2ccc(C)cc2)cc1, computed (gas phase, the rest relaxed at each angle, atoms numbered as in the SMILES, hydrogens last, ±0.4 kJ/mol):

C1-S2-C3-C4 angle (degrees)	energy (kJ/mol)
-165	1
-150	2
-135	3
-120	4
-105	4
-90	4
-75	4
-60	4
-45	3
-30	2
-15	0
0	0
15	0
30	2
45	3
60	4
75	4
90	4
105	4
120	4
135	3
150	2
165	1
180	0